Geometry (calculated, gas phase, Å, at the energy minimum)

32
C9H16N2O5
O -0.232 2.657 1.206
C 1.618 0.331 -1.223
O 0.267 2.155 -1.493
C 0.080 1.286 1.351
C 1.446 2.271 -2.344
H -1.540 0.670 0.141
H 1.790 -1.166 0.940
O -2.089 -1.156 1.984
H -0.030 2.891 0.292
C -0.761 -1.609 1.672
H 1.161 1.144 1.462
C -0.470 0.458 0.194
H 2.634 -1.417 -1.296
H -0.753 -2.698 1.671
O -4.263 -1.310 1.693
H -0.385 0.968 2.284
C 1.162 -1.539 0.117
H -0.149 -1.244 2.494
C -3.078 -1.843 1.384
H -0.888 -1.544 -0.444
O -2.945 -2.795 0.676
N 2.062 0.961 -2.457
C -0.283 -1.073 0.334
H 2.119 2.969 -1.851
H -4.113 -0.549 2.264
N 1.677 -1.105 -1.188
H 1.191 -2.628 0.150
H 2.185 0.800 -0.405
C 0.173 0.777 -1.142
H -0.373 0.233 -1.923
H 1.156 2.653 -3.319
H 1.631 0.453 -3.224

Structure: O=C(O)OC[C@@H]1CN[C@H]2NCO[C@@H]2[C@@H]1CO

21
C7H12OSi
C -1.470 3.257 -1.438
H -0.683 -3.082 0.145
H 2.684 -0.494 -0.426
H 2.189 -2.163 -0.711
H -1.358 -1.784 -0.833
Si 0.486 -0.958 0.601
C -0.967 -2.029 0.156
H -1.776 -1.905 0.876
H 1.484 -0.863 -1.665
C -0.534 1.292 -0.404
C 1.099 -1.303 2.313
H 1.458 -2.330 2.397
O -0.012 0.635 0.651
C -0.921 2.571 -0.320
H 1.921 -0.636 2.573
C -1.939 3.859 -2.375
H 0.305 -1.162 3.046
H -0.815 3.100 0.617
C 1.834 -1.133 -0.667
H -2.352 4.385 -3.199
H -0.632 0.743 -1.336

Structure: C#C/C=C/O[Si](C)(C)C